**Computed conformers (gas phase, atoms numbered as in the SMILES, hydrogens last, ±0.1 kcal/mol)**

O/N=C\c1ccc(C#Cn2ccnn2)nn1:

conformer: shape | energy above the lowest (kcal/mol)
- 1: H17-O1-N2-C3 -180°; N2-C3-C4-C5 -1° | 0.00
- 2: H17-O1-N2-C3 0°; N2-C3-C4-C5 -180°; hydrogen bond O1-H···N16 1.75 Å | 0.19
- 3: H17-O1-N2-C3 -180°; N2-C3-C4-C5 179° | 5.69

COOCCC(C)C:

- 1: C1-O2-O3-C4 127°; O2-O3-C4-C5 65°; O3-C4-C5-C6 53°; C4-C5-C6-C7 -176° | 0.00
- 2: C1-O2-O3-C4 135°; O2-O3-C4-C5 -71°; O3-C4-C5-C6 -60°; C4-C5-C6-C7 -66° | 0.03
- 3: C1-O2-O3-C4 122°; O2-O3-C4-C5 -179°; O3-C4-C5-C6 59°; C4-C5-C6-C7 58° | 0.06
- 4: C1-O2-O3-C4 -118°; O2-O3-C4-C5 -180°; O3-C4-C5-C6 58°; C4-C5-C6-C7 -179° | 0.12
- 5: C1-O2-O3-C4 -119°; O2-O3-C4-C5 -180°; O3-C4-C5-C6 172°; C4-C5-C6-C7 62° | 0.47

CO[C@@H](C)O:

- 1: C1-O2-C3-C4 171°; O2-C3-O5-H13 -66° | 0.00
- 2: C1-O2-C3-C4 -54°; O2-C3-O5-H13 59° | 1.49
- 3: C1-O2-C3-C4 175°; O2-C3-O5-H13 80° | 1.77
- 4: C1-O2-C3-C4 79°; O2-C3-O5-H13 49° | 2.58
- 5: C1-O2-C3-C4 83°; O2-C3-O5-H13 -61° | 3.63

CC#Cc1nccc(OC(C)=O)n1:

- 1: C7-C8-O9-C10 44°; C8-O9-C10-C11 -179° | 0.00
- 2: C7-C8-O9-C10 155°; C8-O9-C10-C11 -35° | 2.09

CO[C@@](O)(CP(C)C)OC(F)(F)F:

- 1: C1-O2-C3-O4 53°; O2-C3-O4-H17 76°; O2-C3-C5-P6 -65°; C3-C5-P6-C7 93°; O2-C3-O9-C10 -162° | 0.00
- 2: C1-O2-C3-O4 54°; O2-C3-O4-H17 160°; O2-C3-C5-P6 -173°; C3-C5-P6-C7 164°; O2-C3-O9-C10 118° | 0.04
- 3: C1-O2-C3-O4 179°; O2-C3-O4-H17 -33°; O2-C3-C5-P6 -170°; C3-C5-P6-C7 87°; O2-C3-O9-C10 85° | 1.40
- 4: C1-O2-C3-O4 -65°; O2-C3-O4-H17 -52°; O2-C3-C5-P6 43°; C3-C5-P6-C7 79°; O2-C3-O9-C10 43° | 1.57
- 5: C1-O2-C3-O4 42°; O2-C3-O4-H17 -83°; O2-C3-C5-P6 165°; C3-C5-P6-C7 80°; O2-C3-O9-C10 -47° | 2.11

O[C@@H](c1ccncc1)[C@@]12CCCC[C@H]1CCS2:

- 1: H18-O1-C2-C3 -77°; O1-C2-C3-C4 47°; O1-C2-C9-C10 63°; C2 on C9 axial; S17 on C9 equatorial; C15 on C14 equatorial | 0.00
- 2: H18-O1-C2-C3 44°; O1-C2-C3-C4 43°; O1-C2-C9-C10 56°; C2 on C9 axial; S17 on C9 equatorial; C15 on C14 equatorial | 1.70
- 3: H18-O1-C2-C3 52°; O1-C2-C3-C4 35°; O1-C2-C9-C10 -70°; C2 on C9 axial; S17 on C9 equatorial; C15 on C14 equatorial | 2.18
- 4: H18-O1-C2-C3 176°; O1-C2-C3-C4 45°; O1-C2-C9-C10 62°; C2 on C9 axial; S17 on C9 equatorial; C15 on C14 equatorial | 3.23
- 5: H18-O1-C2-C3 173°; O1-C2-C3-C4 -138°; O1-C2-C9-C10 167°; C2 on C9 axial; S17 on C9 equatorial; C15 on C14 equatorial | 4.28